Computed reaction energies (isolated molecules, 298.15 K, ±3 kJ/mol)

reaction	type	reaction enthalpy (kJ/mol)
C#Cc1c[nH]c(N)n1 + O[N+](=O)[O-] = C#Cc1nc(N)[nH]c1[N+](=O)[O-] + O	nitration of the aromatic ring with nitric acid	-117
CCCOC=O + ClCl = O=COCCCCl + Cl	chlorination of a saturated carbon	-119
CC(=O)OCS(=O)(=O)NCCO + O = CC(=O)O + O=S(=O)(CO)NCCO	hydrolysis of the C(=O)-O bond	1